Bond strengths, calculated (isolated molecules, 298.15 K, machine-learned potential, ±0.5 kcal/mol)

COC(=O)C1CCC(N)C1

| bond | radicals formed | bond dissociation enthalpy (kcal/mol) |
| --- | --- | --- |
| C-O | methyl radical, [CH3] + NC1CCC(C([O])=O)C1 | 85.8 |
| C-O | methoxy radical, C[O] + NC1CCC([C]=O)C1 | 99.6 |
| C-C | CO[C]=O + NC1C[CH]CC1 | 91.1 |
| C-N | COC(=O)C1C[CH]CC1 + amino radical, [NH2] | 84.4 |
| C-H | [CH2]OC(=O)C1CCC(N)C1 + hydrogen atom, [H] | 99.2 |
| C-H | COC(=O)[C]1CCC(N)C1 + hydrogen atom, [H] | 88.9 |
| C-H | COC(=O)C1[CH]CC(N)C1 + hydrogen atom, [H] | 97.4 |
| C-H | COC(=O)C1C[CH]C(N)C1 + hydrogen atom, [H] | 97.5 |
| C-H | COC(=O)C1CC[C](N)C1 + hydrogen atom, [H] | 90.9 |
| N-H | COC(=O)C1CCC([NH])C1 + hydrogen atom, [H] | 100.7 |
| C-H | COC(=O)C1[CH]C(N)CC1 + hydrogen atom, [H] | 98.6 |

COC(=O)C1CCC(OC(C)=O)C1

| bond | radicals formed | bond dissociation enthalpy (kcal/mol) |
| --- | --- | --- |
| C-O | methyl radical, [CH3] + CC(=O)OC1CCC(C([O])=O)C1 | 87.5 |
| C-O | methoxy radical, C[O] + CC(=O)OC1CCC([C]=O)C1 | 100.4 |
| C-C | CO[C]=O + CC(=O)OC1C[CH]CC1 | 91.5 |
| C-O | COC(=O)C1C[CH]CC1 + CC([O])=O | 89.0 |
| C-O | COC(=O)C1CCC([O])C1 + acetyl radical, C[C]=O | 100.4 |
| C-C | COC(=O)C1CCC(O[C]=O)C1 + methyl radical, [CH3] | 94.2 |
| C-H | [CH2]OC(=O)C1CCC(OC(C)=O)C1 + hydrogen atom, [H] | 100.0 |
| C-H | COC(=O)[C]1CCC(OC(C)=O)C1 + hydrogen atom, [H] | 90.0 |
| C-H | COC(=O)C1[CH]CC(OC(C)=O)C1 + hydrogen atom, [H] | 97.3 |
| C-H | COC(=O)C1C[CH]C(OC(C)=O)C1 + hydrogen atom, [H] | 98.3 |
| C-H | COC(=O)C1CC[C](OC(C)=O)C1 + hydrogen atom, [H] | 99.1 |
| C-H | [CH2]C(=O)OC1CCC(C(=O)OC)C1 + hydrogen atom, [H] | 99.1 |
| C-H | COC(=O)C1[CH]C(OC(C)=O)CC1 + hydrogen atom, [H] | 99.4 |

COC(=O)C1CCC([SiH3])C1

| bond | radicals formed | bond dissociation enthalpy (kcal/mol) |
| --- | --- | --- |
| C-O | methyl radical, [CH3] + [O]C(=O)C1CCC([SiH3])C1 | 87.3 |
| C-O | methoxy radical, C[O] + O=[C]C1CCC([SiH3])C1 | 100.1 |
| C-C | CO[C]=O + [SiH3]C1C[CH]CC1 | 90.6 |
| C-Si | COC(=O)C1C[CH]CC1 + [SiH3] | 81.3 |
| C-H | [CH2]OC(=O)C1CCC([SiH3])C1 + hydrogen atom, [H] | 99.4 |
| C-H | COC(=O)[C]1CCC([SiH3])C1 + hydrogen atom, [H] | 89.0 |
| C-H | COC(=O)C1[CH]CC([SiH3])C1 + hydrogen atom, [H] | 96.8 |
| C-H | COC(=O)C1C[CH]C([SiH3])C1 + hydrogen atom, [H] | 95.6 |
| C-H | COC(=O)C1CC[C]([SiH3])C1 + hydrogen atom, [H] | 92.5 |
| Si-H | COC(=O)C1CCC([SiH2])C1 + hydrogen atom, [H] | 92.4 |
| C-H | COC(=O)C1[CH]C([SiH3])CC1 + hydrogen atom, [H] | 95.3 |

COC(=O)C1CCC([Si](C)(C)C)C1

| bond | radicals formed | bond dissociation enthalpy (kcal/mol) |
| --- | --- | --- |
| C-O | methyl radical, [CH3] + C[Si](C)(C)C1CCC(C([O])=O)C1 | 87.0 |
| C-O | methoxy radical, C[O] + C[Si](C)(C)C1CCC([C]=O)C1 | 99.9 |
| C-C | CO[C]=O + C[Si](C)(C)C1C[CH]CC1 | 90.9 |
| C-Si | COC(=O)C1C[CH]CC1 + C[Si](C)C | 85.9 |
| C-Si | COC(=O)C1CCC([Si](C)C)C1 + methyl radical, [CH3] | 92.9 |
| C-H | [CH2]OC(=O)C1CCC([Si](C)(C)C)C1 + hydrogen atom, [H] | 99.2 |
| C-H | COC(=O)[C]1CCC([Si](C)(C)C)C1 + hydrogen atom, [H] | 88.9 |
| C-H | COC(=O)C1[CH]CC([Si](C)(C)C)C1 + hydrogen atom, [H] | 96.9 |
| C-H | COC(=O)C1C[CH]C([Si](C)(C)C)C1 + hydrogen atom, [H] | 95.3 |
| C-H | COC(=O)C1CC[C]([Si](C)(C)C)C1 + hydrogen atom, [H] | 92.5 |
| C-H | [CH2][Si](C)(C)C1CCC(C(=O)OC)C1 + hydrogen atom, [H] | 101.5 |
| C-H | COC(=O)C1[CH]C([Si](C)(C)C)CC1 + hydrogen atom, [H] | 94.5 |

COC(=O)C1CCC(c2ccc([N+](=O)[O-])cc2)C1

| bond | radicals formed | bond dissociation enthalpy (kcal/mol) |
| --- | --- | --- |
| C-O | methyl radical, [CH3] + [O]C(=O)C1CCC(c2ccc([N+](=O)[O-])cc2)C1 | 88.3 |
| C-O | methoxy radical, C[O] + O=[C]C1CCC(c2ccc([N+](=O)[O-])cc2)C1 | 100.9 |
| C-C | CO[C]=O + O=[N+]([O-])c1ccc(C2C[CH]CC2)cc1 | 91.6 |
| C-C | COC(=O)C1C[CH]CC1 + O=[N+]([O-])c1cc[c]cc1 | 102.1 |
| C-H | [CH2]OC(=O)C1CCC(c2ccc([N+](=O)[O-])cc2)C1 + hydrogen atom, [H] | 99.6 |
| C-H | COC(=O)[C]1CCC(c2ccc([N+](=O)[O-])cc2)C1 + hydrogen atom, [H] | 90.4 |
| C-H | COC(=O)C1[CH]CC(c2ccc([N+](=O)[O-])cc2)C1 + hydrogen atom, [H] | 97.7 |
| C-H | COC(=O)C1C[CH]C(c2ccc([N+](=O)[O-])cc2)C1 + hydrogen atom, [H] | 97.8 |
| C-H | COC(=O)C1CC[C](c2ccc([N+](=O)[O-])cc2)C1 + hydrogen atom, [H] | 83.7 |
| C-H | COC(=O)C1CCC(c2[c]cc([N+](=O)[O-])cc2)C1 + hydrogen atom, [H] | 113.2 |
| C-H | COC(=O)C1CCC(c2c[c]c([N+](=O)[O-])cc2)C1 + hydrogen atom, [H] | 115.3 |
| C-H | COC(=O)C1[CH]C(c2ccc([N+](=O)[O-])cc2)CC1 + hydrogen atom, [H] | 97.4 |
| C-N | COC(=O)C1CCC(c2cc[c]cc2)C1 + O=[N+][O-] | 74.9 |

COC(=O)C1CCC(c2ccccc2)C1

| bond | radicals formed | bond dissociation enthalpy (kcal/mol) |
| --- | --- | --- |
| C-O | methyl radical, [CH3] + [O]C(=O)C1CCC(c2ccccc2)C1 | 87.4 |
| C-O | methoxy radical, C[O] + O=[C]C1CCC(c2ccccc2)C1 | 100.3 |
| C-C | CO[C]=O + [CH]1CCC(c2ccccc2)C1 | 91.1 |
| C-C | COC(=O)C1C[CH]CC1 + phenyl radical, [c]1ccccc1 | 100.2 |
| C-H | [CH2]OC(=O)C1CCC(c2ccccc2)C1 + hydrogen atom, [H] | 99.4 |
| C-H | COC(=O)[C]1CCC(c2ccccc2)C1 + hydrogen atom, [H] | 89.7 |
| C-H | COC(=O)C1[CH]CC(c2ccccc2)C1 + hydrogen atom, [H] | 97.3 |
| C-H | COC(=O)C1C[CH]C(c2ccccc2)C1 + hydrogen atom, [H] | 97.7 |
| C-H | COC(=O)C1CC[C](c2ccccc2)C1 + hydrogen atom, [H] | 84.4 |
| C-H | COC(=O)C1CCC(c2[c]cccc2)C1 + hydrogen atom, [H] | 112.4 |
| C-H | COC(=O)C1CCC(c2c[c]ccc2)C1 + hydrogen atom, [H] | 112.4 |
| C-H | COC(=O)C1CCC(c2cc[c]cc2)C1 + hydrogen atom, [H] | 112.8 |
| C-H | COC(=O)C1[CH]C(c2ccccc2)CC1 + hydrogen atom, [H] | 96.9 |

methoxycarbonylcyclopentane, COC(=O)C1CCCC1

| bond | radicals formed | bond dissociation enthalpy (kcal/mol) |
| --- | --- | --- |
| C-O | methyl radical, [CH3] + [O]C(=O)C1CCCC1 | 87.0 |
| C-O | methoxy radical, C[O] + O=[C]C1CCCC1 | 100.0 |
| C-C | CO[C]=O + [CH]1CCCC1 | 90.4 |
| C-H | [CH2]OC(=O)C1CCCC1 + hydrogen atom, [H] | 99.2 |
| C-H | COC(=O)[C]1CCCC1 + hydrogen atom, [H] | 88.6 |
| C-H | COC(=O)C1[CH]CCC1 + hydrogen atom, [H] | 96.6 |
| C-H | COC(=O)C1C[CH]CC1 + hydrogen atom, [H] | 96.6 |

COC1CCC(Br)C1

| bond | radicals formed | bond dissociation enthalpy (kcal/mol) |
| --- | --- | --- |
| C-O | methyl radical, [CH3] + [O]C1CCC(Br)C1 | 83.7 |
| C-O | methoxy radical, C[O] + BrC1C[CH]CC1 | 84.3 |
| C-Br | COC1C[CH]CC1 + bromine atom, [Br] | 69.6 |
| C-H | [CH2]OC1CCC(Br)C1 + hydrogen atom, [H] | 95.7 |
| C-H | CO[C]1CCC(Br)C1 + hydrogen atom, [H] | 94.9 |
| C-H | COC1[CH]CC(Br)C1 + hydrogen atom, [H] | 98.4 |
| C-H | COC1C[CH]C(Br)C1 + hydrogen atom, [H] | 94.4 |
| C-H | COC1CC[C](Br)C1 + hydrogen atom, [H] | 96.1 |
| C-H | COC1[CH]C(Br)CC1 + hydrogen atom, [H] | 95.7 |